**Computed enthalpies of homolysis (gas phase, 298.15 K, from a machine-learned potential, ±0.02 eV)**

C=C(C)C1C=C1F:

bond: radicals formed; enthalpy of homolysis (eV)
- C-C: C=[C]C1C=C1F + methyl radical ([CH3]); 4.297
- C-C: C=[C]C + FC1=C[CH]1; 4.023
- C-F: C=C(C)C1[C]=C1 + fluorine atom ([F]); 4.834
- C-H: [CH]=C(C)C1C=C1F + hydrogen atom ([H]); 4.863
- C-H: [CH2]C(=C)C1C=C1F + hydrogen atom ([H]); 3.787
- C-H: C=C(C)[C]1C=C1F + hydrogen atom ([H]); 3.841
- C-H: C=C(C)C1[C]=C1F + hydrogen atom ([H]); 4.790

O=S(=O)(Nc1nn[nH]n1)C1CNc2cnncc21:

- N-S: O=[S](=O)C1CNc2cnncc21 + [NH]c1nn[nH]n1; 2.830
- C-N: [NH]S(=O)(=O)C1CNc2cnncc21 + [c]1nn[nH]n1; 4.947
- C-S: O=[S](=O)Nc1nn[nH]n1 + [CH]1CNc2cnncc21; 2.709
- N-H: O=S(=O)([N]c1nn[nH]n1)C1CNc2cnncc21 + hydrogen atom ([H]); 4.327
- N-H: O=S(=O)(NC1=N[N]N=N1)C1CNc2cnncc21 + hydrogen atom ([H]); 4.454
- C-H: O=S(=O)(Nc1nn[nH]n1)[C]1CNc2cnncc21 + hydrogen atom ([H]); 3.738
- C-H: O=S(=O)(Nc1nn[nH]n1)C1[CH]Nc2cnncc21 + hydrogen atom ([H]); 3.943
- N-H: O=S(=O)(Nc1nn[nH]n1)C1C[N]c2cnncc21 + hydrogen atom ([H]); 3.888
- C-H: O=S(=O)(Nc1nn[nH]n1)C1CNc2[c]nncc21 + hydrogen atom ([H]); 4.718
- C-H: O=S(=O)(Nc1nn[nH]n1)C1CNc2cnn[c]c21 + hydrogen atom ([H]); 4.792